Vibrations, computed (gas phase, harmonic)

CN(CC(C)(C)C)C(=O)CF, C8H16FNO:

Harmonic vibrations (cm^-1): 52, 60, 81, 111, 139, 185, 225, 236, 252, 280, 290, 310, 320, 355, 383, 400, 444, 457, 530, 593, 715, 762, 785, 912, 927, 954, 956, 962, 1010, 1039, 1056, 1070, 1077, 1155, 1164, 1224, 1253, 1272, 1291, 1300, 1354, 1392, 1397, 1402, 1406, 1432, 1457, 1472, 1484, 1489, 1491, 1496, 1504, 1511, 1514, 1523, 1526, 1544, 1723, 3021, 3024, 3025, 3032, 3035, 3062, 3095, 3099, 3105, 3106, 3107, 3110, 3123, 3124, 3158, 3190
Zero-point energy: 6.455 eV
Entropy at 298.15 K (vibrations below 60 cm^-1 counted as 60): 468.2 J/(mol K)
Rotational constants (GHz): 1.822, 0.672, 0.612

CN(CC(C)(C)C)C(=O)CO, C8H17NO2:

Harmonic vibrations (cm^-1): 54, 67, 85, 121, 153, 191, 232, 237, 266, 283, 288, 303, 321, 375, 379, 390, 440, 461, 493, 569, 599, 647, 759, 828, 906, 925, 953, 955, 961, 1013, 1038, 1055, 1072, 1122, 1149, 1162, 1215, 1252, 1277, 1292, 1301, 1311, 1352, 1393, 1402, 1405, 1431, 1434, 1470, 1479, 1485, 1490, 1493, 1495, 1506, 1512, 1514, 1519, 1526, 1542, 1720, 3010, 3021, 3025, 3026, 3032, 3036, 3043, 3096, 3099, 3105, 3106, 3108, 3111, 3122, 3124, 3161, 3669
Zero-point energy: 6.792 eV
Entropy at 298.15 K (vibrations below 60 cm^-1 counted as 60): 467.3 J/(mol K)
Rotational constants (GHz): 2.022, 0.629, 0.553

CN(CC(C)(C)C)C(=O)C[N+](=O)[O-], C8H16N2O3:

Harmonic vibrations (cm^-1): 20, 41, 51, 85, 117, 150, 181, 206, 238, 254, 276, 296, 305, 315, 323, 375, 387, 432, 452, 464, 542, 566, 628, 651, 756, 773, 850, 914, 926, 939, 954, 956, 964, 980, 1033, 1056, 1074, 1144, 1148, 1207, 1247, 1252, 1292, 1302, 1327, 1357, 1391, 1399, 1403, 1408, 1434, 1449, 1471, 1474, 1484, 1491, 1493, 1494, 1511, 1514, 1518, 1529, 1541, 1616, 1732, 3021, 3025, 3034, 3035, 3040, 3096, 3099, 3107, 3108, 3110, 3113, 3115, 3116, 3125, 3166, 3198
Zero-point energy: 6.737 eV
Entropy at 298.15 K (vibrations below 60 cm^-1 counted as 60): 499.5 J/(mol K)
Rotational constants (GHz): 1.447, 0.465, 0.462

CN(CC(F)(F)F)C(=O)CC#N, C6H7F3N2O:

Harmonic vibrations (cm^-1): 44, 58, 70, 77, 96, 132, 178, 253, 270, 325, 361, 383, 410, 454, 480, 535, 539, 606, 664, 742, 792, 847, 942, 947, 967, 1022, 1126, 1156, 1186, 1208, 1238, 1297, 1305, 1320, 1341, 1428, 1449, 1469, 1472, 1493, 1502, 1534, 1750, 2298, 3058, 3086, 3089, 3133, 3150, 3157, 3171
Zero-point energy: 3.695 eV
Entropy at 298.15 K (vibrations below 60 cm^-1 counted as 60): 463.5 J/(mol K)
Rotational constants (GHz): 1.252, 0.701, 0.558